## Calculated geometry (isolated molecules, Å, at the energy minimum)

36
C11H20O2S3
H -3.22 3.38 -1.31
H 1.08 -1.11 -2.17
C 1.30 -2.41 1.06
S -3.74 0.47 -1.12
H 1.29 0.83 -0.58
C 4.08 -2.23 1.27
H 3.58 1.23 0.34
H -4.68 1.64 0.75
C 0.67 -1.87 -0.23
O -0.34 -0.99 0.24
H 2.60 0.60 -1.73
H 0.20 -2.72 -0.74
O -1.47 1.61 -0.25
H 2.44 -1.88 -1.41
H -2.30 2.43 1.45
S 4.54 -0.92 0.12
C -2.19 0.41 -0.17
C -3.42 3.07 -0.28
C 3.15 0.23 0.30
H 3.83 -1.78 2.23
H 0.57 -3.04 1.56
H -0.88 -0.33 -1.66
C 2.13 0.18 -0.84
C 1.61 -1.20 -1.22
H 1.53 -1.59 1.73
H -1.41 3.52 0.37
C -4.42 1.92 -0.27
C -1.33 -0.69 -0.72
H -1.93 -1.58 -0.94
H -2.44 0.20 0.88
S 2.79 -3.41 0.83
H 4.98 -2.83 1.40
H 2.69 0.05 1.27
H -3.85 3.93 0.25
H -5.33 2.18 -0.80
C -2.12 2.69 0.40

Structure: C1CO[C@H](CO[C@H]2CCCSCSC2)SC1

36
C11H20O2S3
C -0.15 1.53 1.29
O -1.15 1.81 -0.86
C 1.17 -2.74 1.20
H -1.92 2.64 0.85
H -4.68 0.18 -0.16
H 0.60 -3.54 1.69
H 2.82 1.45 0.82
C 3.89 -2.09 0.65
C -3.40 1.17 -1.60
H -4.21 1.53 -2.23
H -0.58 -1.91 0.31
S 3.54 -0.61 1.62
H 3.40 0.46 -0.52
O 0.45 0.27 1.09
C 1.06 -1.12 -0.81
H -2.65 3.16 -1.26
H -3.03 0.23 -2.01
C 1.32 0.19 -0.04
H 1.07 1.01 -0.72
C 0.41 -2.25 -0.02
H -4.32 1.86 0.23
C -1.44 1.71 0.51
S 2.77 -3.51 0.89
C 2.76 0.45 0.38
C -3.90 0.94 -0.18
H 0.53 2.34 1.02
H 4.86 -2.45 0.97
H 2.00 -1.46 -1.25
H 3.95 -1.80 -0.39
H 0.40 -0.88 -1.64
H 0.25 -3.08 -0.71
H -1.91 2.33 -2.64
H 1.31 -1.94 1.92
H -0.37 1.60 2.35
C -2.28 2.19 -1.63
S -2.57 0.34 0.89

Structure: C1CO[C@H](CO[C@@H]2CCCSCSC2)SC1

33
C10H17N3O2S
C 0.48 -0.35 0.19
C 1.09 -2.07 1.96
H 1.45 -1.33 2.68
C -3.43 3.41 -1.28
H -4.22 3.43 -2.04
H 0.71 -2.92 2.52
H -0.46 -2.25 0.46
H 1.39 -1.40 -1.29
H 1.87 -3.19 0.30
H -2.42 0.47 -2.07
H -3.27 2.73 0.78
N 1.65 -0.69 -0.61
C -2.20 2.67 -1.80
C -2.39 1.23 -1.29
H 0.73 0.53 0.80
H -1.28 3.08 -1.38
N -0.58 -0.00 -0.76
C -0.03 -1.47 1.09
H -4.92 2.58 0.12
H 5.35 -2.86 -0.10
C 4.72 -2.16 0.44
N -1.30 0.92 -0.35
H -3.22 4.43 -0.97
H 2.92 -0.43 0.99
H -2.11 2.70 -2.88
O 3.81 -1.60 -0.47
S 3.76 -3.04 1.76
C 2.67 -1.22 0.26
H 5.32 -1.39 0.92
O -3.60 1.20 -0.58
C -3.86 2.52 -0.12
H -0.84 -1.08 1.71
C 2.22 -2.46 1.03

Structure: C1CO[C@H](/N=N/[C@H]2CC[C@@H]3SCO[C@H]3N2)C1